# Computed enthalpies of isomers (gas phase, 298.15 K)

## C9H15N3O3S3Si (±1.2 kJ/mol)

| isomer | ΔH relative to the lowest isomer listed (kJ/mol) |
| --- | --- |
| C[Si](C)(CS(N)(=O)=O)[C@@]1(/C=N/O)Nc2cscc2S1 | 0 |
| C[Si](C)(CS(N)(=O)=O)[C@@]1(/C=N\O)Nc2cscc2S1 | 9 |

## C13H11NO4 (±1.2 kJ/mol)

| isomer | ΔH relative to the lowest isomer listed (kJ/mol) |
| --- | --- |
| COC(=O)CC(=O)/C=C(\O)c1ccc(C#N)cc1 | 0 |
| COC(=O)CC(=O)/C=C(/O)c1ccc(C#N)cc1 | 54 |

## C7H9F3N2O (±2 kJ/mol)

| isomer | ΔH relative to the lowest isomer listed (kJ/mol) |
| --- | --- |
| N#C[C@@H]1C[C@@H](OC(F)(F)F)CCN1 | 0 |
| CC(C)c1cc(OC(F)(F)F)[nH]n1 | 26 |
| CN(C)c1ccc(OC(F)(F)F)[nH]1 | 57 |
| C=C(C)[C@@](N)(C#N)COC(F)(F)F | 58 |
| CN(/C=C/OC(F)(F)F)CCC#N | 101 |

## C10H11ClN2S (±3 kJ/mol)

| isomer | ΔH relative to the lowest isomer listed (kJ/mol) |
| --- | --- |
| C=C(C)NC(=S)Nc1ccc(Cl)cc1 | 0 |
| Clc1cccc(N[C@@]23CC[C@@H]2CS3)n1 | 78 |

## C7H9N3 (±1.9 kJ/mol)

| isomer | ΔH relative to the lowest isomer listed (kJ/mol) |
| --- | --- |
| Nc1nncc2c1CCC2 | 0 |
| N#CC1CCN(C#N)CC1 | 13 |
| c1cc2c(nn1)CCCN2 | 23 |
| c1cc2c(nn1)CNCC2 | 55 |
| c1nnnc2c1CCCC2 | 91 |

## C8H14S2 (±0.8 kJ/mol)

| isomer | ΔH relative to the lowest isomer listed (kJ/mol) |
| --- | --- |
| C1CC[C@@H]2CCS[C@@H]2SC1 | 0 |
| C1CC[C@@H]2CCS[C@H]2SC1 | 12 |

## C11H9Cl2N5O5S (±1.4 kJ/mol)

| isomer | ΔH relative to the lowest isomer listed (kJ/mol) |
| --- | --- |
| CC(=O)N(C(=O)c1nsc(Cl)n1)c1c(/C=N/O)noc1O[C@@H](C)Cl | 0 |
| CC(=O)N(C(=O)c1nsc(Cl)n1)c1c(/C=N\O)noc1O[C@@H](C)Cl | 2 |

## C9H19BN4O4 (±1.2 kJ/mol)

| isomer | ΔH relative to the lowest isomer listed (kJ/mol) |
| --- | --- |
| NCN1O[C@@H]2CCNCC[C@]2(C(N)=O)[C@@H]1B(O)O | 0 |
| NCN1O[C@@H]2CCNCC[C@@]2(C(N)=O)[C@H]1B(O)O | 13 |
| NCN1O[C@@H]2CCNCC[C@@]2(C(N)=O)[C@@H]1B(O)O | 14 |
| NCN1O[C@@H]2CCNCC[C@]2(C(N)=O)[C@H]1B(O)O | 28 |